## Computed geometry (gas phase, Å, at the energy minimum)

### C1C[C@@H]2C[C@@H]2CO1, C6H10O

17
C1C[C@@H]2C[C@@H]2CO1
C 0.64 -1.46 -0.48
C 0.66 -0.18 -1.30
C -0.31 0.85 -0.75
C 0.12 1.69 0.43
C -0.91 0.62 0.62
C -0.53 -0.64 1.36
O 0.71 -1.17 0.91
H 1.50 -2.09 -0.70
H -0.27 -2.03 -0.68
H 1.67 0.22 -1.32
H 0.40 -0.43 -2.33
H -0.94 1.33 -1.47
H -0.21 2.72 0.46
H 1.10 1.49 0.83
H -1.93 0.93 0.76
H -1.31 -1.40 1.23
H -0.40 -0.45 2.42

Rotational constants (GHz): 4.072, 3.168, 2.174

### C1C[C@@H]2C[C@@H]2S1, C5H8S

14
C1C[C@@H]2C[C@@H]2S1
C 0.00 0.10 -1.56
C 0.24 -1.06 -0.59
C 0.21 -0.50 0.82
C -0.86 0.50 1.19
C 0.52 0.97 0.82
S 0.82 1.56 -0.84
H -1.06 0.30 -1.68
H 0.43 -0.08 -2.54
H -0.51 -1.84 -0.74
H 1.22 -1.49 -0.77
H 0.61 -1.12 1.61
H -1.14 0.56 2.23
H -1.66 0.69 0.49
H 1.17 1.40 1.57

Rotational constants (GHz): 4.494, 3.389, 2.368

### C1C[C@@H]2C[C@@H]3CC[C@@H]3[C@H]2CN1, C10H17N

28
C1C[C@@H]2C[C@@H]3CC[C@@H]3[C@H]2CN1
C -0.80 2.20 -1.68
C -0.23 2.21 -0.26
C -0.50 0.87 0.38
C 0.08 0.56 1.77
C 0.08 -0.98 1.82
C 1.44 -1.73 1.76
C 0.95 -2.50 0.51
C -0.22 -1.50 0.38
C 0.04 -0.27 -0.48
C -0.55 -0.21 -1.87
N -0.23 1.09 -2.44
H -0.57 3.13 -2.20
H -1.90 2.12 -1.61
H -0.68 3.03 0.31
H 0.85 2.38 -0.31
H -1.59 0.73 0.44
H -0.50 1.02 2.57
H 1.10 0.95 1.83
H -0.57 -1.38 2.59
H 1.71 -2.32 2.62
H 2.27 -1.05 1.53
H 1.63 -2.58 -0.33
H 0.60 -3.50 0.77
H -1.21 -1.91 0.19
H 1.13 -0.12 -0.57
H -1.64 -0.39 -1.80
H -0.13 -0.99 -2.51
H -0.55 1.14 -3.40

Rotational constants (GHz): 2.255, 0.848, 0.681

### C1C[C@@H]2C[C@@H]3CC[C@H]3[C@@H]2CN1, C10H17N

28
C1C[C@@H]2C[C@@H]3CC[C@H]3[C@@H]2CN1
C 0.53 0.26 -2.71
C 1.33 -0.29 -1.54
C 1.15 0.53 -0.26
C 1.62 -0.32 0.99
C 0.36 -0.34 1.84
C -0.49 -1.34 2.65
C -1.72 -0.62 2.00
C -0.76 -0.29 0.83
C -0.37 0.90 -0.02
C -1.13 1.23 -1.29
N -0.88 0.24 -2.33
H 0.88 1.27 -2.96
H 0.67 -0.37 -3.59
H 1.00 -1.31 -1.37
H 2.39 -0.33 -1.79
H 1.73 1.45 -0.35
H 2.49 0.13 1.48
H 1.91 -1.32 0.66
H 0.32 0.61 2.39
H -0.41 -1.32 3.74
H -0.40 -2.36 2.28
H -2.61 -1.22 1.79
H -2.00 0.26 2.57
H -0.71 -1.19 0.21
H -0.40 1.80 0.62
H -0.84 2.24 -1.62
H -2.20 1.25 -1.08
H -1.45 0.45 -3.14

Rotational constants (GHz): 2.109, 0.871, 0.712

### C1C[C@@H]2C[C@@H]3CC[C@@H]3C[C@H]2N1, C10H17N

28
C1C[C@@H]2C[C@@H]3CC[C@@H]3C[C@H]2N1
C -2.51 -1.49 -1.06
C -1.60 -0.52 -1.86
C -0.84 0.25 -0.78
C 0.55 0.76 -1.09
C 1.16 1.43 0.14
C 2.67 1.12 0.29
C 2.29 -0.07 1.19
C 0.94 0.63 1.46
C -0.34 -0.17 1.65
C -0.78 -0.79 0.34
N -2.10 -1.42 0.36
H -3.57 -1.23 -1.15
H -2.39 -2.51 -1.42
H -2.17 0.13 -2.52
H -0.89 -1.08 -2.47
H -1.46 1.08 -0.41
H 0.55 1.46 -1.93
H 1.16 -0.10 -1.40
H 0.87 2.48 0.18
H 3.23 0.92 -0.62
H 3.19 1.90 0.86
H 2.93 -0.29 2.05
H 2.17 -0.99 0.61
H 1.07 1.31 2.30
H -1.13 0.50 1.99
H -0.20 -0.93 2.42
H -0.06 -1.56 0.04
H -2.73 -0.79 0.85

Rotational constants (GHz): 2.401, 0.817, 0.684